Calculated tautomeric equilibria (isolated molecules, 298.15 K, machine-learned potential, ±1.2 kJ/mol):

tautomer A	tautomer B	ΔH (A to B) (kJ/mol)	ΔG (A to B) (kJ/mol)
C=C(O)OCS	CC(=O)OCS	-113.4	-115.5